**Conformers of CCO/C=C/C[Si](C)(C)n1cnnc1C (computed, isolated molecules, atoms numbered as in the SMILES, hydrogens last, ±0.1 kcal/mol)**

| conformer | shape | energy above the lowest (kcal/mol) |
| --- | --- | --- |
| 1 | C1-C2-O3-C4 -180°; C2-O3-C4-C5 -1°; C4-C5-C6-Si7 105°; C5-C6-Si7-C8 156°; C6-Si7-N10-C11 81° | 0.00 |
| 2 | C1-C2-O3-C4 177°; C2-O3-C4-C5 3°; C4-C5-C6-Si7 118°; C5-C6-Si7-C8 60°; C6-Si7-N10-C11 125° | 0.99 |
| 3 | C1-C2-O3-C4 83°; C2-O3-C4-C5 -6°; C4-C5-C6-Si7 102°; C5-C6-Si7-C8 155°; C6-Si7-N10-C11 77° | 1.42 |
| 4 | C1-C2-O3-C4 -180°; C2-O3-C4-C5 -1°; C4-C5-C6-Si7 -126°; C5-C6-Si7-C8 -177°; C6-Si7-N10-C11 15° | 1.52 |